Reaction enthalpies from bond strengths, calculated (gas phase, 298.15 K, bond dissociation enthalpies in kJ/mol, from a machine-learned potential, ±2 kJ/mol):

C=CC=CC(C=O)OC=C + O → C=CO + C=COC(C=C)C=O; broken C-C in C=CC=CC(C=O)OC=C 484.4, O-H in O 496.4; formed C-O in C=CO 458.8, C-H in C=COC(C=C)C=O 469.0; ΔH 980.8 - 927.8 = 53.0 kJ/mol

C=CCC(C=Cc1ccc(OC)cc1)OC=C + C → C=CCC(C=CC)OC=C + COc1ccccc1; broken C-C in C=CCC(C=Cc1ccc(OC)cc1)OC=C 491.6, C-H in C 438.0; formed C-C in C=CCC(C=CC)OC=C 425.8, C-H in COc1ccccc1 475.5; ΔH 929.6 - 901.3 = 28.3 kJ/mol

C=CCC=CC(CF)OC=C + C → C=CCC=CC(CC)OC=C + F; broken C-F in C=CCC=CC(CF)OC=C 474.0, C-H in C 438.0; formed C-C in C=CCC=CC(CC)OC=C 382.3, F-H in F 570.3; ΔH 912.0 - 952.6 = -40.6 kJ/mol

C=COC(C#CC)C=CC=O + [H][H] → C#CC(C=CC=O)OC=C + C; broken C-C in C=COC(C#CC)C=CC=O 530.9, H-H in [H][H] 435.4; formed C-H in C#CC(C=CC=O)OC=C 559.0, C-H in C 438.0; ΔH 966.3 - 997.0 = -30.7 kJ/mol

C=COC(C#CC)C=Cc1ccncc1 + Cl → C=COC(Cl)C=Cc1ccncc1 + C#CC; broken C-C in C=COC(C#CC)C=Cc1ccncc1 418.3, Cl-H in Cl 431.1; formed C-Cl in C=COC(Cl)C=Cc1ccncc1 266.4, C-H in C#CC 558.1; ΔH 849.4 - 824.5 = 24.9 kJ/mol